**Conformers of COC(=O)S[C@]12CC[C@H](CC(=O)[C@H]3CCNCN3)CC[C@@H]1CC2 (computed, isolated molecules, atoms numbered as in the SMILES, hydrogens last, ±0.1 kcal/mol)**

| conformer | shape | energy above the lowest (kcal/mol) |
| --- | --- | --- |
| 1 | C1-O2-C3-O4 1°; O2-C3-S5-C6 1°; C3-S5-C6-C7 -72°; C8-C9-C10-C11 167°; C9-C10-C11-O12 -13°; C11 on C13 equatorial | 0.00 |
| 2 | C1-O2-C3-O4 0°; O2-C3-S5-C6 0°; C3-S5-C6-C7 -72°; C8-C9-C10-C11 67°; C9-C10-C11-O12 28°; hydrogen bond N18-H···O12 2.16 Å | 4.07 |
| 3 | C1-O2-C3-O4 0°; O2-C3-S5-C6 -180°; C3-S5-C6-C7 -71°; C8-C9-C10-C11 64°; C9-C10-C11-O12 -119° | 4.25 |
| 4 | C1-O2-C3-O4 1°; O2-C3-S5-C6 -179°; C3-S5-C6-C7 -72°; C8-C9-C10-C11 69°; C9-C10-C11-O12 21° | 5.04 |
| 5 | C1-O2-C3-O4 0°; O2-C3-S5-C6 0°; C3-S5-C6-C7 -71°; C8-C9-C10-C11 166°; C9-C10-C11-O12 -12° | 7.85 |